# Bond lengths and angles (calculated, gas phase, atoms numbered as in the SMILES, hydrogens last)

## CP(C)[C@@H](/C=N/O)[P@@](C)c1ncnc([P@](C)CC#N)n1

bond	length (Å)
C1-P2	1.837
P2-C3	1.835
P2-C4	1.866
C4-C5	1.486
C5=N6	1.277
N6-O7	1.394
C4-P8	1.863
P8-C9	1.838
P8-C10	1.857
C10:N11	1.338
N11:C12	1.332
C12:N13	1.331
N13:C14	1.337
C14-P15	1.833
P15-C16	1.825
P15-C17	1.863
C17-C18	1.452
C18#N19	1.157
C14:N20	1.336
N20:C10	1.337

angle	value (degrees)
C1-P2-C3	99.8
C1-P2-C4	101.5
C3-P2-C4	98.9
P2-C4-C5	115.0
P2-C4-P8	109.2
C5-C4-P8	109.3
C4-C5-N6	119.3
C5-N6-O7	111.2
C4-P8-C9	99.2
C4-P8-C10	96.6
C9-P8-C10	97.2
P8-C10-N11	117.0
P8-C10-N20	118.7
N11-C10-N20	124.3

## O=CCBC1CC1

bond	length (Å)
O1=C2	1.207
C2-C3	1.494
C3-B4	1.573
B4-C5	1.521
C5-C6	1.531
C6-C7	1.474
C7-C5	1.538

angle	value (degrees)
O1-C2-C3	124.6
C2-C3-B4	112.9
C3-B4-C5	123.2
B4-C5-C6	118.3
B4-C5-C7	116.0
C6-C5-C7	57.4
C5-C6-C7	61.6
C6-C7-C5	61.1